## Geometry of CS[C@H]1C(=O)NC(=O)[C@H]1B(O)O, C5H8BNO4S, computed (gas phase, Å, at the energy minimum)

20
CS[C@H]1C(=O)NC(=O)[C@H]1B(O)O
H -2.653 -0.633 -1.234
N 1.050 -0.569 -1.711
H 1.084 2.078 -0.206
H -0.100 -1.278 1.577
H 1.472 -1.231 -2.343
B -1.883 0.342 0.243
O -1.109 -0.858 -2.419
H 0.976 -1.161 2.972
C 0.878 -0.938 1.913
H -1.247 1.135 1.890
O 2.977 0.089 -0.650
O -2.882 -0.354 -0.338
S 1.049 0.848 1.756
C 0.799 1.042 -0.025
O -2.053 0.756 1.518
C -0.582 0.723 -0.635
H 1.674 -1.443 1.370
C -0.304 -0.316 -1.695
C 1.787 0.164 -0.797
H -0.933 1.603 -1.187

Rotational constants (GHz): 1.045, 0.835, 0.533